Distorted molecules: calculated positions (Å) and forces (kJ/mol/Å, ±0.9); atoms in the order of the SMILES, hydrogens last

Nc1ccc(-c2ccccc2)[nH]1:

Energy above the relaxed shape: 53.2 kJ/mol

22
positions, forces
N -3.453 -2.037 -0.472 237.3 -33.5 131.2
C -2.638 -0.898 -0.340 76.6 62.8 35.5
C -2.865 0.455 -0.347 -25.4 47.1 -2.3
C -1.620 1.135 -0.195 -31.3 -70.0 -12.2
C -0.647 0.162 -0.070 27.2 111.6 -18.2
C 0.801 0.292 0.076 4.8 140.9 -6.5
C 1.576 -0.726 0.641 -50.4 -10.6 -36.5
C 2.940 -0.597 0.781 155.0 131.0 16.9
C 3.608 0.640 0.436 -432.7 -141.2 -43.5
C 2.791 1.677 -0.118 51.3 -179.8 89.5
C 1.412 1.543 -0.295 225.0 -409.2 187.0
N -1.281 -1.019 -0.158 -24.2 -228.6 -10.4
H -3.716 -2.438 0.416 -12.2 6.2 -6.4
H -4.214 -1.838 -1.016 -215.7 36.4 -133.9
H -3.828 0.917 -0.414 -24.5 12.4 -6.7
H -1.462 2.187 -0.187 2.6 44.3 10.0
H 1.090 -1.651 0.954 13.4 23.4 -3.9
H 3.502 -1.426 1.234 -15.0 45.6 -30.3
H 4.629 0.696 0.541 195.0 41.8 17.3
H 3.303 2.549 -0.395 31.8 119.3 -41.1
H 0.889 2.273 -0.737 -188.6 239.2 -138.1
H -0.821 -1.912 -0.237 0.0 10.8 2.7

C#CC/C(=C\C=C)C(=O)c1ccc(C#N)cc1:

Energy above the relaxed shape: 127.1 kJ/mol

28
positions, forces
C 1.445 -4.075 -0.243 -531.7 -1216.9 -421.8
C 1.878 -3.101 0.050 535.8 1288.8 474.0
C 2.357 -1.767 0.626 106.8 -96.2 -404.2
C 1.310 -0.728 0.546 -91.4 79.7 46.6
C 0.387 -0.594 1.516 -191.0 123.1 -4.4
C 0.158 -1.471 2.659 199.1 -52.6 -141.6
C -0.775 -1.252 3.560 39.3 -238.5 180.0
C 1.394 0.327 -0.517 137.3 -55.5 -26.6
O 2.494 0.559 -1.016 -69.9 6.9 17.2
C 0.190 1.071 -0.998 184.8 -98.2 126.5
C 0.372 2.374 -1.391 -7.8 93.2 -40.9
C -0.689 3.094 -1.860 -148.5 43.1 -56.6
C -1.992 2.511 -1.969 198.1 -103.4 99.2
C -3.086 3.241 -2.465 120.6 -81.9 47.6
N -3.982 3.802 -2.885 -190.5 125.4 -86.2
C -2.131 1.185 -1.541 94.6 -2.8 12.9
C -1.011 0.458 -1.018 -330.2 47.9 -132.0
H 1.045 -5.002 -0.636 30.1 65.9 41.6
H 3.213 -1.405 -0.060 -110.1 -54.9 111.9
H 2.753 -1.898 1.581 47.3 -25.5 151.5
H -0.380 0.248 1.423 116.8 -107.2 14.9
H 0.849 -2.341 2.703 -72.2 55.8 26.3
H -1.426 -0.444 3.509 -102.0 124.3 0.9
H -0.854 -2.000 4.394 -20.6 104.1 -79.7
H 1.339 2.841 -1.346 25.4 -11.9 6.5
H -0.582 4.117 -2.192 14.3 2.4 7.4
H -3.072 0.688 -1.639 -39.8 -12.4 3.6
H -1.236 -0.570 -0.776 55.4 -2.7 25.2